**Calculated conformers (isolated molecules, atoms numbered as in the SMILES, hydrogens last, ±0.1 kcal/mol)**

**CN(C)/C=C\N(C)CC(C)(C)C**

conformer: shape, relative energy (kcal/mol)
1: C1-N2-C4-C5 56°; C4-C5-N6-C7 51°; C5-N6-C8-C9 105°; N6-C8-C9-C10 -179°, 0.00
2: C1-N2-C4-C5 135°; C4-C5-N6-C7 157°; C5-N6-C8-C9 -109°; N6-C8-C9-C10 61°, 1.54

**CN(C)/C=C/N(C)CCCO**

1: C1-N2-C4-C5 -3°; C4-C5-N6-C7 1°; C5-N6-C8-C9 157°; N6-C8-C9-C10 -60°; C8-C9-C10-O11 68°, 0.00
2: C1-N2-C4-C5 -141°; C4-C5-N6-C7 -5°; C5-N6-C8-C9 -67°; N6-C8-C9-C10 -59°; C8-C9-C10-O11 69°, 0.26
3: C1-N2-C4-C5 137°; C4-C5-N6-C7 -127°; C5-N6-C8-C9 167°; N6-C8-C9-C10 -62°; C8-C9-C10-O11 67°, 0.61
4: C1-N2-C4-C5 2°; C4-C5-N6-C7 -131°; C5-N6-C8-C9 79°; N6-C8-C9-C10 63°; C8-C9-C10-O11 -69°, 0.88
5: C1-N2-C4-C5 -140°; C4-C5-N6-C7 -139°; C5-N6-C8-C9 81°; N6-C8-C9-C10 65°; C8-C9-C10-O11 63°, 3.03

**CN(C)/C=C/N(C)COC(F)(F)F**

1: C1-N2-C4-C5 136°; C4-C5-N6-C7 -2°; C5-N6-C8-O9 74°; N6-C8-O9-C10 -170°; C8-O9-C10-F11 -178°, 0.00
2: C1-N2-C4-C5 3°; C4-C5-N6-C7 -4°; C5-N6-C8-O9 74°; N6-C8-O9-C10 -178°; C8-O9-C10-F11 -58°, 0.00
3: C1-N2-C4-C5 136°; C4-C5-N6-C7 -2°; C5-N6-C8-O9 74°; N6-C8-O9-C10 -127°; C8-O9-C10-F11 -60°, 0.02
4: C1-N2-C4-C5 137°; C4-C5-N6-C7 -1°; C5-N6-C8-O9 71°; N6-C8-O9-C10 125°; C8-O9-C10-F11 -180°, 0.09
5: C1-N2-C4-C5 -138°; C4-C5-N6-C7 -7°; C5-N6-C8-O9 88°; N6-C8-O9-C10 -69°; C8-O9-C10-F11 -43°, 0.36